A relaxed molecule, computed positions (pm). Atoms in no particular order

atom	x (pm)	y (pm)	z (pm)
C1	84.1	67.1	3.4
H2	-293.3	-106.1	-241.9
C3	-36.1	-112.4	130.8
C4	77.0	-57.1	86.8
F5	222.4	-22.8	-164.9
H6	-244.6	-103.0	177.2
H7	-29.9	-204.7	186.8
C8	196.2	159.9	47.3
H9	-176.2	50.7	130.6
C10	-259.2	-91.9	-142.4
H11	24.0	-35.7	-179.9
C12	-174.6	-56.1	108.2
H13	-8.9	124.5	9.8
H14	218.9	242.9	-21.2
H15	171.4	-104.4	109.6
F16	95.0	146.6	-218.5
C17	-222.2	-76.3	-28.8
O18	256.2	146.0	150.8
C19	100.2	32.9	-143.7

SMILES: C#CC/C=C\[C@@H](C=O)C(F)F